Calculated bond lengths and angles (gas phase, atoms numbered as in the SMILES, hydrogens last)

C[P@](COC(F)(F)F)c1ccc2c(c1)CC[C@@H](S(N)(=O)=O)C2

{"bond": "C1-P2", "length_angstrom": 1.833}
{"bond": "P2-C3", "length_angstrom": 1.843}
{"bond": "C3-O4", "length_angstrom": 1.443}
{"bond": "O4-C5", "length_angstrom": 1.337}
{"bond": "C5-F6", "length_angstrom": 1.339}
{"bond": "C5-F7", "length_angstrom": 1.322}
{"bond": "C5-F8", "length_angstrom": 1.337}
{"bond": "P2-C9", "length_angstrom": 1.825}
{"bond": "C9:C10", "length_angstrom": 1.399}
{"bond": "C10:C11", "length_angstrom": 1.386}
{"bond": "C11:C12", "length_angstrom": 1.395}
{"bond": "C12:C13", "length_angstrom": 1.398}
{"bond": "C13:C14", "length_angstrom": 1.395}
{"bond": "C13-C15", "length_angstrom": 1.510}
{"bond": "C15-C16", "length_angstrom": 1.523}
{"bond": "C16-C17", "length_angstrom": 1.525}
{"bond": "C17-S18", "length_angstrom": 1.779}
{"bond": "S18-N19", "length_angstrom": 1.648}
{"bond": "S18=O20", "length_angstrom": 1.429}
{"bond": "S18=O21", "length_angstrom": 1.430}
{"bond": "C17-C22", "length_angstrom": 1.521}
{"bond": "C14:C9", "length_angstrom": 1.394}
{"bond": "C22-C12", "length_angstrom": 1.511}

{"angle": "C1-P2-C3", "value_degrees": 99.4}
{"angle": "C1-P2-C9", "value_degrees": 102.8}
{"angle": "C3-P2-C9", "value_degrees": 100.6}
{"angle": "P2-C3-O4", "value_degrees": 111.8}
{"angle": "C3-O4-C5", "value_degrees": 115.1}
{"angle": "O4-C5-F6", "value_degrees": 112.7}
{"angle": "O4-C5-F7", "value_degrees": 108.3}
{"angle": "O4-C5-F8", "value_degrees": 112.7}
{"angle": "F6-C5-F7", "value_degrees": 108.2}
{"angle": "F6-C5-F8", "value_degrees": 106.5}
{"angle": "F7-C5-F8", "value_degrees": 108.2}
{"angle": "P2-C9-C10", "value_degrees": 117.2}
{"angle": "P2-C9-C14", "value_degrees": 124.5}
{"angle": "C10-C9-C14", "value_degrees": 118.3}

COc1ccc(C[C@H](C)OC(=O)CN(C)C)cc1

{"bond": "C1-O2", "length_angstrom": 1.413}
{"bond": "O2-C3", "length_angstrom": 1.360}
{"bond": "C3:C4", "length_angstrom": 1.390}
{"bond": "C4:C5", "length_angstrom": 1.396}
{"bond": "C5:C6", "length_angstrom": 1.388}
{"bond": "C6-C7", "length_angstrom": 1.503}
{"bond": "C7-C8", "length_angstrom": 1.527}
{"bond": "C8-C9", "length_angstrom": 1.511}
{"bond": "C8-O10", "length_angstrom": 1.444}
{"bond": "O10-C11", "length_angstrom": 1.349}
{"bond": "C11=O12", "length_angstrom": 1.203}
{"bond": "C11-C13", "length_angstrom": 1.522}
{"bond": "C13-N14", "length_angstrom": 1.438}
{"bond": "N14-C15", "length_angstrom": 1.453}
{"bond": "N14-C16", "length_angstrom": 1.453}
{"bond": "C6:C17", "length_angstrom": 1.398}
{"bond": "C17:C18", "length_angstrom": 1.382}
{"bond": "C18:C3", "length_angstrom": 1.397}

{"angle": "C1-O2-C3", "value_degrees": 116.9}
{"angle": "O2-C3-C4", "value_degrees": 124.5}
{"angle": "O2-C3-C18", "value_degrees": 115.7}
{"angle": "C4-C3-C18", "value_degrees": 119.7}
{"angle": "C3-C4-C5", "value_degrees": 119.3}
{"angle": "C4-C5-C6", "value_degrees": 121.7}
{"angle": "C5-C6-C7", "value_degrees": 121.0}
{"angle": "C5-C6-C17", "value_degrees": 117.9}
{"angle": "C7-C6-C17", "value_degrees": 121.0}
{"angle": "C6-C7-C8", "value_degrees": 112.5}
{"angle": "C7-C8-C9", "value_degrees": 112.7}
{"angle": "C7-C8-O10", "value_degrees": 107.8}
{"angle": "C9-C8-O10", "value_degrees": 107.4}
{"angle": "C8-O10-C11", "value_degrees": 117.1}

COC/C=C(/O)Cc1cccs1

{"bond": "C1-O2", "length_angstrom": 1.409}
{"bond": "O2-C3", "length_angstrom": 1.420}
{"bond": "C3-C4", "length_angstrom": 1.494}
{"bond": "C4=C5", "length_angstrom": 1.336}
{"bond": "C5-O6", "length_angstrom": 1.368}
{"bond": "C5-C7", "length_angstrom": 1.506}
{"bond": "C7-C8", "length_angstrom": 1.500}
{"bond": "C8:C9", "length_angstrom": 1.369}
{"bond": "C9:C10", "length_angstrom": 1.424}
{"bond": "C10:C11", "length_angstrom": 1.364}
{"bond": "C11:S12", "length_angstrom": 1.713}
{"bond": "S12:C8", "length_angstrom": 1.721}

{"angle": "C1-O2-C3", "value_degrees": 112.3}
{"angle": "O2-C3-C4", "value_degrees": 112.8}
{"angle": "C3-C4-C5", "value_degrees": 126.5}
{"angle": "C4-C5-O6", "value_degrees": 118.6}
{"angle": "C4-C5-C7", "value_degrees": 126.9}
{"angle": "O6-C5-C7", "value_degrees": 114.4}
{"angle": "C5-C7-C8", "value_degrees": 111.8}
{"angle": "C7-C8-C9", "value_degrees": 127.7}
{"angle": "C7-C8-S12", "value_degrees": 121.5}
{"angle": "C9-C8-S12", "value_degrees": 110.7}
{"angle": "C8-C9-C10", "value_degrees": 113.1}
{"angle": "C9-C10-C11", "value_degrees": 112.2}
{"angle": "C10-C11-S12", "value_degrees": 111.7}
{"angle": "C11-S12-C8", "value_degrees": 92.3}